Computed proton affinities (gas phase, 298.15 K, ±0.5 kcal/mol):

NCCOC(=O)C(N)N

ion formed	atom	proton affinity (kcal/mol)
NCCOC(=O)C(N)[NH3+]	N	230.3
NC(N)C(=O)OCC[NH3+]	N	228.9

NCCOC(=O)C(N)O

ion formed	atom	proton affinity (kcal/mol)
NC(O)C(=O)OCC[NH3+]	N	224.7
NCCOC(=O)C([NH3+])O	N	224.0